Bond lengths and angles of CP(C)[C@H]1NC(=O)[C@H]1[C@H]1CO1 (calculated, gas phase, atoms numbered as in the SMILES, hydrogens last):

bond: length (Å)
C1-P2: 1.840
P2-C3: 1.831
P2-C4: 1.856
C4-N5: 1.469
N5-C6: 1.365
C6=O7: 1.203
C6-C8: 1.542
C8-C9: 1.495
C9-C10: 1.464
C10-O11: 1.434
C8-C4: 1.563
O11-C9: 1.429
C1-H12: 1.090
C1-H13: 1.089
C1-H14: 1.092
C3-H15: 1.087
C3-H16: 1.090
C3-H17: 1.090
C4-H18: 1.093
N5-H19: 1.006
C8-H20: 1.091
C9-H21: 1.084
C10-H22: 1.082
C10-H23: 1.082

angle: value (degrees)
C1-P2-C3: 98.9
C1-P2-C4: 97.2
C3-P2-C4: 102.5
P2-C4-N5: 119.9
P2-C4-C8: 119.6
N5-C4-C8: 86.8
C4-N5-C6: 96.1
N5-C6-O7: 133.1
N5-C6-C8: 91.4
O7-C6-C8: 135.5
C6-C8-C9: 117.0
C6-C8-C4: 85.6
C9-C8-C4: 120.0
C8-C9-C10: 120.5